Isomers, computed (gas phase, 298.15 K)

**C7H6F3N3O4 (±0.7 kcal/mol)**

isomer,relative enthalpy (kcal/mol)
COC/C=C(\c1noc(C(F)(F)F)n1)[N+](=O)[O-],151.5
NC(=O)c1c(O)nc(OC(F)(F)F)nc1CO,0.0

**C9H8N2O2 (±0.2 kcal/mol)**

isomer,relative enthalpy (kcal/mol)
N#CC/C=N/C(=O)Cc1ccco1,0.1
N#CC/C=N\C(=O)Cc1ccco1,0.0